Bond dissociation enthalpies (calculated, gas phase, 298.15 K, from a machine-learned potential, ±0.02 eV):

SC1CCCNC1:

bond  radicals formed                        bond dissociation enthalpy (eV)
C-H   SC1C[CH]CNC1 + [H] (hydrogen atom)     4.342
C-H   SC1[CH]CCNC1 + [H] (hydrogen atom)     4.298
N-H   SC1CCC[N]C1 + [H] (hydrogen atom)      4.150
C-H   S[C]1CCCNC1 + [H] (hydrogen atom)      4.093
C-H   SC1CC[CH]NC1 + [H] (hydrogen atom)     3.996
C-H   SC1[CH]NCCC1 + [H] (hydrogen atom)     3.942
S-H   [S]C1CCCNC1 + [H] (hydrogen atom)      3.804
C-S   [SH] (sulfanyl radical) + [CH]1CCCNC1  3.314

SC1CCCNC1COc1nncc2ccccc12:

bond  radicals formed                                        bond dissociation enthalpy (eV)
C-H   SC1CCCNC1COc1nncc2ccc[c]c12 + [H] (hydrogen atom)      4.973
C-H   SC1CCCNC1COc1nncc2[c]cccc12 + [H] (hydrogen atom)      4.939
C-H   SC1CCCNC1COc1nncc2cc[c]cc12 + [H] (hydrogen atom)      4.898
C-H   SC1CCCNC1COc1nncc2c[c]ccc12 + [H] (hydrogen atom)      4.896
C-H   SC1CCCNC1COc1nn[c]c2ccccc12 + [H] (hydrogen atom)      4.692
C-O   [O]CC1NCCCC1S + [c]1nncc2ccccc12                       4.515
C-H   SC1C[CH]CNC1COc1nncc2ccccc12 + [H] (hydrogen atom)     4.347
C-H   SC1CCCNC1[CH]Oc1nncc2ccccc12 + [H] (hydrogen atom)     4.324
C-H   SC1[CH]CCNC1COc1nncc2ccccc12 + [H] (hydrogen atom)     4.248
N-H   SC1CCC[N]C1COc1nncc2ccccc12 + [H] (hydrogen atom)      4.196
C-H   S[C]1CCCNC1COc1nncc2ccccc12 + [H] (hydrogen atom)      4.113
C-H   SC1CC[CH]NC1COc1nncc2ccccc12 + [H] (hydrogen atom)     4.009
S-H   [S]C1CCCNC1COc1nncc2ccccc12 + [H] (hydrogen atom)      3.799
C-H   SC1CCCN[C]1COc1nncc2ccccc12 + [H] (hydrogen atom)      3.750
C-C   SC1[CH]NCCC1 + [CH2]Oc1nncc2ccccc12                    3.563
C-O   [CH2]C1NCCCC1S + [O]c1nncc2ccccc12                     3.316
C-S   [SH] (sulfanyl radical) + [CH]1CCCNC1COc1nncc2ccccc12  3.304

SC1CCNC2CC12:

bond  radicals formed                           bond dissociation enthalpy (eV)
C-H   SC1CCNC2[CH]C12 + [H] (hydrogen atom)     4.699
C-H   SC1CCNC2C[C]12 + [H] (hydrogen atom)      4.606
C-H   SC1[CH]CNC2CC12 + [H] (hydrogen atom)     4.344
C-H   SC1CCN[C]2CC21 + [H] (hydrogen atom)      4.316
N-H   SC1CC[N]C2CC12 + [H] (hydrogen atom)      3.965
C-H   SC1C[CH]NC2CC12 + [H] (hydrogen atom)     3.949
C-H   S[C]1CCNC2CC12 + [H] (hydrogen atom)      3.924
S-H   [S]C1CCNC2CC12 + [H] (hydrogen atom)      3.818
C-S   [SH] (sulfanyl radical) + [CH]1CCNC2CC12  3.090